**Calculated electron affinities of radicals (gas phase, 298.15 K, from a machine-learned potential, ±0.5 kcal/mol)**

{"radical": "N#C[C]1CCCCCN1", "anion": "N#C[C-]1CCCCCN1", "electron_affinity_kcal_per_mol": 19.9}
{"radical": "N#CC1CCCCC[N]1", "anion": "N#CC1CCCCC[N-]1", "electron_affinity_kcal_per_mol": 34.5}